## Proton affinities, calculated (isolated molecules, 298.15 K, ±0.02 eV)

### CSc1ccc(C(C)(C)C)s1

ion formed: atom; proton affinity (eV)
C[SH+]c1ccc(C(C)(C)C)s1: S; 8.776

### CSc1ccc(C(C)C)s1

C[SH+]c1ccc(C(C)C)s1: S; 8.763

### CSc1ccc(C(F)(F)F)s1

C[SH+]c1ccc(C(F)(F)F)s1: S; 8.270

### CSc1ccc(C2CC2)s1

C[SH+]c1ccc(C2CC2)s1: S; 8.787

### CSc1ccc(N(C)C)s1

CSc1ccc([NH+](C)C)s1: N; 9.504
C[SH+]c1ccc(N(C)C)s1: S; 9.047

### CSc1ccc(N)s1

CSc1ccc([NH3+])s1: N; 8.941
C[SH+]c1ccc(N)s1: S; 8.883